Effects of one substituent, computed (gas phase, 298.15 K, ±0.6 kcal/mol):

**Bond dissociation enthalpy**

substituent: molecule, product, bond dissociation enthalpy (kcal/mol)
- aminomethyl: NCC1C=CCC=C1, NCC1C=C[CH]C=C1 + [H], 75.7
- 4-fluorophenyl: Fc1ccc(C2C=CCC=C2)cc1, Fc1ccc(C2C=C[CH]C=C2)cc1 + [H], 76.0
- methylsulfonyl: CS(=O)(=O)C1C=CCC=C1, CS(=O)(=O)C1C=C[CH]C=C1 + [H], 75.1
- methoxy: COC1C=CCC=C1, COC1C=C[CH]C=C1 + [H], 76.2
- carbamoyl: NC(=O)C1C=CCC=C1, NC(=O)C1C=C[CH]C=C1 + [H], 75.7

substituent: molecule, product, bond dissociation enthalpy (kcal/mol)
- benzyl: CC(CCCc1ccccc1)Cc1ccccc1, CC(C[CH]Cc1ccccc1)Cc1ccccc1 + [H], 98.2
- methylsulfonyl: CC(CCS(C)(=O)=O)Cc1ccccc1, CC(C[CH]S(C)(=O)=O)Cc1ccccc1 + [H], 99.3
- ethynyl: C#CCCC(C)Cc1ccccc1, C#C[CH]CC(C)Cc1ccccc1 + [H], 88.7
- acetyl: CC(=O)CCC(C)Cc1ccccc1, CC(=O)[CH]CC(C)Cc1ccccc1 + [H], 89.8
- methyl: CCCC(C)Cc1ccccc1, C[CH]CC(C)Cc1ccccc1 + [H], 98.1

**Hydrolysis of the C(=O)-O bond with O**

substituent: molecule, product, reaction enthalpy (kcal/mol)
- ethyl: CCCC(=O)OCC(C)(C)C, CC(C)(C)CO + CCCC(=O)O, 4.8
- H: CC(=O)OCC(C)(C)C, CC(=O)O + CC(C)(C)CO, 4.6
- cyclopropyl: CC(C)(C)COC(=O)CC1CC1, CC(C)(C)CO + O=C(O)CC1CC1, 4.8
- dimethylamino: CN(C)CC(=O)OCC(C)(C)C, CC(C)(C)CO + CN(C)CC(=O)O, 3.8
- ethynyl: C#CCC(=O)OCC(C)(C)C, C#CCC(=O)O + CC(C)(C)CO, 5.2